Bond strengths of OCNC(=S)NF, calculated (isolated molecules, 298.15 K, some bonds left out, ±0.4 kcal/mol):

| bond | radicals formed | bond dissociation enthalpy (kcal/mol) |
| --- | --- | --- |
| O-H | [O]CNC(=S)NF + hydrogen atom, [H] | 107.9 |
| N-H | OC[N]C(=S)NF + hydrogen atom, [H] | 105.6 |
| C-H | O[CH]NC(=S)NF + hydrogen atom, [H] | 95.8 |
| C-O | hydroxyl radical, [OH] + [CH2]NC(=S)NF | 92.5 |
| C-N | [CH2]O + [NH]C(=S)NF | 87.8 |
| N-H | OCNC(=S)[N]F + hydrogen atom, [H] | 86.8 |
| C-N | OCN[C]=S + [NH]F | 79.0 |
| F-N | [NH]C(=S)NCO + fluorine atom, [F] | 60.1 |